**Computed electron affinities of radicals (gas phase, 298.15 K, ±0.02 eV)**

radical: anion, electron affinity (eV)
- CC[CH]S(=O)(=O)NCC: CC[CH-]S(=O)(=O)NCC, 1.956
- CCCS(=O)(=O)[N]CC: CCCS(=O)(=O)[N-]CC, 2.896